**Isomers (calculated, isolated molecules, 298.15 K)**

C6H11ClSi (±0.8 kJ/mol):

isomer: relative enthalpy (kJ/mol)
[SiH3][C@@H]1CCC=C[C@H]1Cl: 2.3
[SiH3][C@@H]1CCC=C[C@@H]1Cl: 0.0

C17H19N3O2 (±1.3 kJ/mol):

O=C(C[C@@H]1NC[C@H]2NCO[C@H]2N1)c1ccc2ccccc2c1: 0.0
O=C(C[C@@H]1NC[C@@H]2NCO[C@H]2N1)c1ccc2ccccc2c1: 42.8
O=C(C[C@@H]1NC[C@@H]2NCO[C@@H]2N1)c1ccc2ccccc2c1: 9.3
O=C(C[C@@H]1NC[C@H]2NCO[C@@H]2N1)c1ccc2ccccc2c1: 21.1

C10H8F3NO3S (±3 kJ/mol):

CC(=O)Nc1ccc(SC=O)cc1OC(F)(F)F: 0.0
O=[N+]([O-])c1ccc(CC(=S)OCC(F)(F)F)cc1: 316.7
O=C(Cc1ccc(C(F)(F)F)cc1)SC[N+](=O)[O-]: 272.4
O=C(Cc1ccc([N+](=O)[O-])cc1)SCC(F)(F)F: 255.7

C11H16O (±0.9 kJ/mol):

C=CC(C=C)O/C=C\C1CCC1: 0.0
C=CC(C=C)O/C=C/C1CCC1: 0.0